**Computed effects of one substituent (isolated molecules, 298.15 K, machine-learned potential, ±2 kJ/mol)**

Bond dissociation enthalpy:

substituent	molecule	product	bond dissociation enthalpy (kJ/mol)
dimethylamino	CN(C)CC(=O)c1cccc(-c2ccccc2)c1	CN(C)CC(=O)c1[c]c(-c2ccccc2)ccc1 + [H]	464
methylthio	CSCC(=O)c1cccc(-c2ccccc2)c1	CSCC(=O)c1[c]c(-c2ccccc2)ccc1 + [H]	465
cyclopropyl	O=C(CC1CC1)c1cccc(-c2ccccc2)c1	O=C(CC1CC1)c1[c]c(-c2ccccc2)ccc1 + [H]	465
vinyl	C=CCC(=O)c1cccc(-c2ccccc2)c1	C=CCC(=O)c1[c]c(-c2ccccc2)ccc1 + [H]	466
amino	NCC(=O)c1cccc(-c2ccccc2)c1	NCC(=O)c1[c]c(-c2ccccc2)ccc1 + [H]	466
isopropyl	CC(C)CC(=O)c1cccc(-c2ccccc2)c1	CC(C)CC(=O)c1[c]c(-c2ccccc2)ccc1 + [H]	466
methyl	CCC(=O)c1cccc(-c2ccccc2)c1	CCC(=O)c1[c]c(-c2ccccc2)ccc1 + [H]	466
ethyl	CCCC(=O)c1cccc(-c2ccccc2)c1	CCCC(=O)c1[c]c(-c2ccccc2)ccc1 + [H]	467
bromo	O=C(CBr)c1cccc(-c2ccccc2)c1	O=C(CBr)c1[c]c(-c2ccccc2)ccc1 + [H]	467
ethynyl	C#CCC(=O)c1cccc(-c2ccccc2)c1	C#CCC(=O)c1[c]c(-c2ccccc2)ccc1 + [H]	467
aminomethyl	NCCC(=O)c1cccc(-c2ccccc2)c1	NCCC(=O)c1[c]c(-c2ccccc2)ccc1 + [H]	467
H	CC(=O)c1cccc(-c2ccccc2)c1	CC(=O)c1[c]c(-c2ccccc2)ccc1 + [H]	467
nitro	O=C(C[N+](=O)[O-])c1cccc(-c2ccccc2)c1	O=C(C[N+](=O)[O-])c1[c]c(-c2ccccc2)ccc1 + [H]	467
hydroxymethyl	O=C(CCO)c1cccc(-c2ccccc2)c1	O=C(CCO)c1[c]c(-c2ccccc2)ccc1 + [H]	467
chloro	O=C(CCl)c1cccc(-c2ccccc2)c1	O=C(CCl)c1[c]c(-c2ccccc2)ccc1 + [H]	467
methoxy	COCC(=O)c1cccc(-c2ccccc2)c1	COCC(=O)c1[c]c(-c2ccccc2)ccc1 + [H]	468
carboxy	O=C(O)CC(=O)c1cccc(-c2ccccc2)c1	O=C(O)CC(=O)c1[c]c(-c2ccccc2)ccc1 + [H]	468
formyl	O=CCC(=O)c1cccc(-c2ccccc2)c1	O=CCC(=O)c1[c]c(-c2ccccc2)ccc1 + [H]	468
acetyl	CC(=O)CC(=O)c1cccc(-c2ccccc2)c1	CC(=O)CC(=O)c1[c]c(-c2ccccc2)ccc1 + [H]	469
fluoro	O=C(CF)c1cccc(-c2ccccc2)c1	O=C(CF)c1[c]c(-c2ccccc2)ccc1 + [H]	470

Deprotonation enthalpy:

substituent	molecule	product	deprotonation enthalpy (kJ/mol)
nitro	CC(=O)NCNC[N+](=O)[O-]	CC(=O)NCN[CH-][N+](=O)[O-]	1438
formyl	CC(=O)NCNCC=O	CC(=O)NCN[CH-]C=O	1446
acetyl	CC(=O)CNCNC(C)=O	CC(=O)[CH-]NCNC(C)=O	1462
carboxy	CC(=O)NCNCC(=O)O	CC(=O)NCN[CH-]C(=O)O	1476
methoxycarbonyl	COC(=O)CNCNC(C)=O	COC(=O)[CH-]NCNC(C)=O	1490
carbamoyl	CC(=O)NCNCC(N)=O	CC(=O)NCN[CH-]C(N)=O	1499
methylsulfonyl	CC(=O)NCNCS(C)(=O)=O	CC(=O)NCN[CH-]S(C)(=O)=O	1499
cyano	CC(=O)NCNCC#N	CC(=O)NCN[CH-]C#N	1521